Computed bonds broken and formed (gas phase, 298.15 K, bond dissociation enthalpies in kcal/mol, machine-learned potential, ±0.5 kcal/mol)

CC(=O)NCCO + [H][H] -> CC(N)=O + CCO: ΔH -11.5 kcal/mol
  broken: N-C in CC(=O)NCCO 97.9, H-H in [H][H] 104.1
  formed: N-H in CC(N)=O 111.6, C-H in CCO 101.9

CC(=O)OC(C)O + O -> CC(=O)OC(C)OO + [H][H]: ΔH 78.4 kcal/mol
  broken: O-H in CC(=O)OC(C)O 108.9, O-H in O 118.6
  formed: O-O in CC(=O)OC(C)OO 45.0, H-H in [H][H] 104.1

CC(=O)OC(O)CCC(=O)O + CCl -> COC(C)=O + O=C(O)CCC(O)Cl: ΔH 4.9 kcal/mol
  broken: O-C in CC(=O)OC(O)CCC(=O)O 91.7, C-Cl in CCl 83.6
  formed: O-C in COC(C)=O 87.2, C-Cl in O=C(O)CCC(O)Cl 83.2